Calculated isomers (isolated molecules, 298.15 K)

C12H19N3O2S (±1.2 kJ/mol):

isomer: ΔH relative to the lowest isomer listed (kJ/mol)
O=C(O[C@H]1CN[C@H]2NCC[C@H]21)[C@@H]1CN[C@H]2SC[C@H]21: 0
O=C(O[C@H]1CN[C@H]2NCC[C@@H]21)[C@@H]1CN[C@H]2SC[C@@H]21: 156
O=C(O[C@H]1CN[C@H]2NCC[C@@H]21)[C@H]1CN[C@H]2SC[C@@H]21: 161

C11H18O (±0.9 kJ/mol):

CC(=O)C[C@H]1CC[C@@H](C2CC2)C1: 0
CC(=O)C[C@H]1CC[C@H](C2CC2)C1: 0

C8H14O2 (±0.8 kJ/mol):

CCC/C=C/C(=O)COC: 0
CCC/C=C\C(=O)COC: 8

C14H17F3N2O2S (±1.3 kJ/mol):

CS[C@]12CC[C@@](CNc3ccon3)(C(C)=O)[C@@]1(C(F)(F)F)C2: 0
CS[C@]12CC[C@](CNc3ccon3)(C(C)=O)[C@@]1(C(F)(F)F)C2: 7

C5H12N2O3 (±1.9 kJ/mol):

NC[C@](N)(O)CCC(=O)O: 0
CC(=O)OC[C@](N)(O)CN: 34
COCC[C@](N)(O)C(N)=O: 44
COC[C@](N)(O)CC(N)=O: 45
COC(=O)[C@](N)(O)CCN: 64
CC(C)[C@](N)(O)C[N+](=O)[O-]: 300

C18H26FNO2S (±1.4 kJ/mol):

CNc1ccccc1S(=O)(=O)[C@H]1CCC[C@H](F)C[C@H]2CCC[C@@H]21: 0
CNc1ccccc1S(=O)(=O)[C@H]1CCC[C@H](F)C[C@@H]2CCC[C@H]21: 4
CNc1ccccc1S(=O)(=O)[C@H]1CCC[C@H](F)C[C@@H]2CCC[C@@H]21: 12
CNc1ccccc1S(=O)(=O)[C@H]1CCC[C@@H](F)C[C@H]2CCC[C@H]21: 15